Computed electron affinities of radicals (isolated molecules, 298.15 K, machine-learned potential, ±0.5 kcal/mol):

radical: anion, electron affinity (kcal/mol)
[NH]CCCc1cccc(Cc2ccccc2)c1: [NH-]CCCc1cccc(Cc2ccccc2)c1, 24.1
[NH]CCCc1cccc(Cl)c1: [NH-]CCCc1cccc(Cl)c1, 25.7
[NH]CCCc1cccc(O)c1: [NH-]CCCc1cccc(O)c1, 26.4
NCCCc1cccc([O])c1: NCCCc1cccc([O-])c1, 53.6
[NH]CCCc1cccc(S)c1: [NH-]CCCc1cccc(S)c1, 26.6
NCCCc1cccc([S])c1: NCCCc1cccc([S-])c1, 55.5